## Proton affinities (computed, gas phase, 298.15 K, ±2 kJ/mol)

### CSc1cccc2cc[nH]c12

| ion formed | atom | proton affinity (kJ/mol) |
| --- | --- | --- |
| C[SH+]c1cccc2cc[nH]c12 | S | 842 |

### CCOC(=O)CC(=O)O

| ion formed | atom | proton affinity (kJ/mol) |
| --- | --- | --- |
| CCOC(=[OH+])CC(=O)O | O | 868 |

### NC(=O)C1CCC(CO)C1

| ion formed | atom | proton affinity (kJ/mol) |
| --- | --- | --- |
| NC(=[OH+])C1CCC(CO)C1 | O | 948 |

### CC(=O)Nc1nc(N(C)C)c[nH]1

| ion formed | atom | proton affinity (kJ/mol) |
| --- | --- | --- |
| CC(=O)Nc1[nH]cc(N(C)C)[nH+]1 | N | 965 |
| CC(=O)Nc1nc([NH+](C)C)c[nH]1 | N | 959 |
| CC(=[OH+])Nc1nc(N(C)C)c[nH]1 | O | 920 |

### COC(=O)c1nc(S)cs1

| ion formed | atom | proton affinity (kJ/mol) |
| --- | --- | --- |
| COC(=O)c1[nH+]c(S)cs1 | N | 902 |
| COC(=[OH+])c1nc(S)cs1 | O | 855 |
| C[OH+]C(=O)c1nc(S)cs1 | O | 778 |
| COC(=O)c1nc([SH2+])cs1 | S | 772 |

### [O-][O+]=CC1CC1

| ion formed | atom | proton affinity (kJ/mol) |
| --- | --- | --- |
| [O-][OH+2]=CC1CC1 | O | 660 |

### O=CC(C=O)NC(=O)c1ccccc1

| ion formed | atom | proton affinity (kJ/mol) |
| --- | --- | --- |
| O=CC(C=O)NC(=[OH+])c1ccccc1 | O | 887 |

### FC(F)(F)Oc1cncs1

| ion formed | atom | proton affinity (kJ/mol) |
| --- | --- | --- |
| FC(F)(F)Oc1c[nH+]cs1 | N | 881 |
| FC(F)(F)[OH+]c1cncs1 | O | 645 |